# Reaction thermochemistry (computed, gas phase, 298.15 K, ±3 kJ/mol)

reaction: type, ΔH (kJ/mol), Gibbs energy of reaction (kJ/mol), log10 K
C#Cc1nc(CCC)ncc1CC + [H][H] -> C=Cc1nc(CCC)ncc1CC: hydrogenation of the C#C bond to C=C, -181, -143, 25.0
C#Cc1nc(CCC)ncc1CC + ClCl -> C#Cc1nc(CCC)nc(Cl)c1CC + Cl: chlorination of the aromatic ring, -131, -128, 22.4
C#Cc1nc(CCC)ncc1CC + O[N+](=O)[O-] -> C#Cc1nc(CCC)nc([N+](=O)[O-])c1CC + O: nitration of the aromatic ring with nitric acid, -110, -103, 18.1
C#Cc1nc(CCC)ncc1CC + ClCl -> C#Cc1nc(C(Cl)CC)ncc1CC + Cl: chlorination of a saturated carbon, -121, -117, 20.5
CSc1cc(C(C)=O)cc(C=O)n1 + CN -> CN=Cc1cc(C(C)=O)cc(SC)n1 + O: imine formation with methylamine, -28, -22, 3.9
CSc1cc(C(C)=O)cc(C=O)n1 + C#N -> CSc1cc(C(C)=O)cc(C(O)C#N)n1: addition of hydrogen cyanide to the carbonyl group, -48, -1, 0.2
CSc1cc(C(C)=O)cc(C=O)n1 + NO -> CSc1cc(C(C)=NO)cc(C=O)n1 + O: oxime formation, -48, -43, 7.5
CSc1cc(C(C)=O)cc(C=O)n1 + CO -> COC(O)c1cc(C(C)=O)cc(SC)n1: addition of methanol to the carbonyl group, -45, 9, -1.6
OC1CCCC(Cc2ccccc2)O1 -> O=C1CCCC(Cc2ccccc2)O1 + [H][H]: loss of hydrogen from the alcohol, 35, -3, 0.6
OC1CCCC(Cc2ccccc2)O1 + C -> CC1CCCC(O)O1 + Cc1ccccc1: exchange of groups with methane, 12, 0, 0.0
OC1CCCC(Cc2ccccc2)O1 -> C1=COC(Cc2ccccc2)CC1 + O: loss of water, 58, 9, -1.5
OC1CCCC(Cc2ccccc2)O1 + ClCl -> OC1CCCC(Cc2ccccc2Cl)O1 + Cl: chlorination of the aromatic ring, -121, -118, 20.7
NC(=O)C1CC(=O)OC1=O + C -> CC1CC(=O)OC1=O + NC=O: exchange of groups with methane, 37, 25, -4.4
NC(=O)C1CC(=O)OC1=O + ClCl -> NC(=O)C1(Cl)CC(=O)OC1=O + Cl: chlorination of a saturated carbon, -94, -92, 16.1
NC(=O)C1CC(=O)OC1=O + ClCl -> NC(=O)C1C(=O)OC(=O)C1Cl + Cl: chlorination of a saturated carbon, -95, -92, 16.1
NC(=O)C1CC(=O)OC1=O + O -> N + O=C1CC(C(=O)O)C(=O)O1: hydrolysis of the C(=O)-N bond, 24, 23, -4.0
C=CN1CCC(O)CC1 + Cl -> OC1CCN(CCCl)CC1: addition of hydrogen chloride to the C=C bond, -39, 4, -0.7
C=CN1CCC(O)CC1 + [H][H] -> CCN1CCC(O)CC1: hydrogenation of the C=C bond, -106, -70, 12.3
C=CN1CCC(O)CC1 + BrBr -> OC1CCN(C(Br)CBr)CC1: addition of bromine to the C=C bond, -124, -77, 13.5
C=CN1CCC(O)CC1 + ClCl -> C=CN1CCC(O)C(Cl)C1 + Cl: chlorination of a saturated carbon, -136, -133, 23.3
CC(=O)NC#Cn1cnnn1 + O -> CC(=O)O + NC#Cn1cnnn1: hydrolysis of the C(=O)-N bond, -1, -8, 1.4
CC(=O)NC#Cn1cnnn1 + ClCl -> O=C(CCl)NC#Cn1cnnn1 + Cl: chlorination of a saturated carbon, -99, -96, 16.8
CC(=O)NC#Cn1cnnn1 + C -> CC + O=CNC#Cn1cnnn1: exchange of groups with methane, 43, 40, -7.0
CC(=O)NC#Cn1cnnn1 + [H][H] -> CC(=O)NC=Cn1cnnn1: hydrogenation of the C#C bond to C=C, -260, -220, 38.5
NC(=O)c1cccc(NC(=O)CC(F)(F)F)c1 + C -> CCC(F)(F)F + NC(=O)c1cccc(NC=O)c1: exchange of groups with methane, 18, 7, -1.2
NC(=O)c1cccc(NC(=O)CC(F)(F)F)c1 + O -> N + O=C(CC(F)(F)F)Nc1cccc(C(=O)O)c1: hydrolysis of the C(=O)-N bond, 2, 3, -0.4
NC(=O)c1cccc(NC(=O)CC(F)(F)F)c1 + ClCl -> NC(=O)c1cc(NC(=O)CC(F)(F)F)ccc1Cl + Cl: chlorination of the aromatic ring, -111, -107, 18.8
NC(=O)c1cccc(NC(=O)CC(F)(F)F)c1 + O[N+](=O)[O-] -> NC(=O)c1ccc([N+](=O)[O-])c(NC(=O)CC(F)(F)F)c1 + O: nitration of the aromatic ring with nitric acid, -120, -112, 19.6
CC(=O)C(O)C(=O)OCC#N + CN -> CN=C(C)C(O)C(=O)OCC#N + O: imine formation with methylamine, -13, -9, 1.6
CC(=O)C(O)C(=O)OCC#N -> CC(=O)C(=O)C(=O)OCC#N + [H][H]: loss of hydrogen from the alcohol, 118, 78, -13.6
CC(=O)C(O)C(=O)OCC#N + [H][H] -> CC(O)C(O)C(=O)OCC#N: hydrogenation of the C=O bond, -74, -35, 6.1
CC(=O)C(O)C(=O)OCC#N + O -> CC(O)(O)C(O)C(=O)OCC#N: hydration of the carbonyl group, -34, 17, -2.9
CN(C)C1CN(C(N)=O)CCO1 + ClCl -> CN(CCl)C1CN(C(N)=O)CCO1 + Cl: chlorination of a saturated carbon, -137, -134, 23.5
CN(C)C1CN(C(N)=O)CCO1 + ClCl -> CN(C)C1CN(C(N)=O)CC(Cl)O1 + Cl: chlorination of a saturated carbon, -137, -135, 23.7
CN(C)C1CN(C(N)=O)CCO1 + O -> CN(C)C1CN(C(=O)O)CCO1 + N: hydrolysis of the C(=O)-N bond, -7, -7, 1.3
CC(=O)c1ccc2ccc(C(F)(F)F)nc2c1 + CO -> COC(C)(O)c1ccc2ccc(C(F)(F)F)nc2c1: addition of methanol to the carbonyl group, -31, 25, -4.3
CC(=O)c1ccc2ccc(C(F)(F)F)nc2c1 + ClCl -> O=C(CCl)c1ccc2ccc(C(F)(F)F)nc2c1 + Cl: chlorination of a saturated carbon, -99, -95, 16.6
CC(=O)c1ccc2ccc(C(F)(F)F)nc2c1 + [H][H] -> CC(O)c1ccc2ccc(C(F)(F)F)nc2c1: hydrogenation of the C=O bond, -54, -17, 3.0
CC(=O)c1ccc2ccc(C(F)(F)F)nc2c1 + CN -> CN=C(C)c1ccc2ccc(C(F)(F)F)nc2c1 + O: imine formation with methylamine, -4, 1, -0.2
NCCC(N)(O)c1ccc(N)cc1 + O[N+](=O)[O-] -> NCCC(N)(O)c1ccc(N)c([N+](=O)[O-])c1 + O: nitration of the aromatic ring with nitric acid, -134, -127, 22.3
NCCC(N)(O)c1ccc(N)cc1 + ClCl -> NCCC(N)(O)c1ccc(N)c(Cl)c1 + Cl: chlorination of the aromatic ring, -119, -117, 20.4
NCCC(N)(O)c1ccc(N)cc1 + C -> CCC(N)(O)c1ccc(N)cc1 + CN: exchange of groups with methane, 33, 21, -3.7
NCCC(N)(O)c1ccc(N)cc1 + O[N+](=O)[O-] -> NCCC(N)(O)c1ccc(N)cc1[N+](=O)[O-] + O: nitration of the aromatic ring with nitric acid, -110, -102, 17.8
CSc1cc(NC(C)=O)on1 + ClCl -> CSc1cc(NC(=O)CCl)on1 + Cl: chlorination of a saturated carbon, -108, -103, 18.1
CSc1cc(NC(C)=O)on1 + ClCl -> CSc1noc(NC(C)=O)c1Cl + Cl: chlorination of the aromatic ring, -93, -89, 15.5
CSc1cc(NC(C)=O)on1 + O[N+](=O)[O-] -> CSc1noc(NC(C)=O)c1[N+](=O)[O-] + O: nitration of the aromatic ring with nitric acid, -110, -99, 17.3
CSc1cc(NC(C)=O)on1 + OO -> CC(=O)Nc1cc(S(C)=O)no1 + O: oxidation of the sulfur atom with hydrogen peroxide, -189, -184, 32.2